**Conformers (calculated, gas phase, atoms numbered as in the SMILES, hydrogens last, ±0.4 kJ/mol)**

N[C@@H](Cc1cnccc1CO)Cn1ccc2c1[C@@H](Cl)CS2:

| conformer | shape | ΔE (kJ/mol) |
| --- | --- | --- |
| 1 | H22-N1-C2-C3 -161°; N1-C2-C3-C4 -53°; C2-C3-C4-C5 -77°; C8-C9-C10-O11 99°; C9-C10-O11-H32 47°; hydrogen bond O11-H···N1 1.92 Å | 0.00 |
| 2 | H22-N1-C2-C3 -166°; N1-C2-C3-C4 -42°; C2-C3-C4-C5 -82°; C8-C9-C10-O11 140°; C9-C10-O11-H32 -27°; hydrogen bond O11-H···N1 1.86 Å | 2.33 |
| 3 | H22-N1-C2-C3 174°; N1-C2-C3-C4 174°; C2-C3-C4-C5 51°; C8-C9-C10-O11 116°; C9-C10-O11-H32 -60° | 11.09 |
| 4 | H22-N1-C2-C3 -68°; N1-C2-C3-C4 -78°; C2-C3-C4-C5 93°; C8-C9-C10-O11 112°; C9-C10-O11-H32 150° | 12.58 |
| 5 | H22-N1-C2-C3 80°; N1-C2-C3-C4 -53°; C2-C3-C4-C5 -69°; C8-C9-C10-O11 114°; C9-C10-O11-H32 -175°; hydrogen bond N1-H···O11 2.19 Å | 13.61 |

N[C@@](Cl)(C=O)c1c[nH]cc1F:

| conformer | shape | ΔE (kJ/mol) |
| --- | --- | --- |
| 1 | H12-N1-C2-Cl3 50°; N1-C2-C4-O5 -10°; N1-C2-C6-C7 -8° | 0.00 |
| 2 | H12-N1-C2-Cl3 63°; N1-C2-C4-O5 -11°; N1-C2-C6-C7 128° | 2.00 |
| 3 | H12-N1-C2-Cl3 73°; N1-C2-C4-O5 -147°; N1-C2-C6-C7 -149° | 15.90 |
| 4 | H12-N1-C2-Cl3 -119°; N1-C2-C4-O5 6°; N1-C2-C6-C7 -8° | 17.22 |
| 5 | H12-N1-C2-Cl3 -55°; N1-C2-C4-O5 -125°; N1-C2-C6-C7 -13° | 17.87 |

17
N[C@@](Cl)(C=O)c1c[nH]cc1F conformer 1, 0.00 kJ/mol
N -2.1715 -0.3132 0.1913
C -0.9234 -0.2033 0.8228
Cl -0.9349 0.9993 2.2641
C -0.5849 -1.4925 1.5649
O -1.3876 -2.3731 1.7248
C 0.1563 0.2145 -0.1077
C 0.0267 0.3338 -1.4754
N 1.2309 0.7020 -1.9889
C 2.1656 0.8177 -0.9889
C 1.5142 0.5155 0.1737
F 2.0745 0.5000 1.3841
H -2.5620 0.5863 -0.0436
H -2.8147 -0.8534 0.7537
H 0.4414 -1.5392 1.9560
H -0.8328 0.1620 -2.0958
H 1.4160 0.8501 -2.9618
H 3.1863 1.0934 -1.1732

17
N[C@@](Cl)(C=O)c1c[nH]cc1F conformer 2, 2.00 kJ/mol
N 0.4133 0.5176 -2.0914
C -0.0008 0.9466 -0.8371
Cl 0.8538 2.5257 -0.2387
C -1.4308 1.4815 -0.9015
O -1.9989 1.6874 -1.9393
C 0.1837 -0.0837 0.2235
C 0.8126 0.0193 1.4454
N 0.7006 -1.1755 2.0856
C -0.0002 -2.0727 1.3171
C -0.3261 -1.4094 0.1676
F -1.0324 -1.9193 -0.8391
H 1.3878 0.2711 -2.1417
H 0.1153 1.1274 -2.8381
H -1.8814 1.6817 0.0821
H 1.3311 0.8528 1.8800
H 1.0827 -1.3748 2.9894
H -0.2104 -3.0755 1.6362

17
N[C@@](Cl)(C=O)c1c[nH]cc1F conformer 3, 15.90 kJ/mol
N -0.1052 -0.0100 -2.2214
C 0.7282 -0.1395 -1.0742
Cl 1.7586 -1.6545 -1.1186
C 1.6712 1.0706 -1.0287
O 2.7927 1.0627 -0.6039
C -0.0694 -0.1326 0.1872
C 0.3450 0.3474 1.4123
N -0.6525 0.1408 2.3131
C -1.7259 -0.4688 1.7126
C -1.3740 -0.6411 0.4042
F -2.1405 -1.2214 -0.5272
H -0.8723 -0.6659 -2.2015
H 0.4242 -0.1547 -3.0701
H 1.1785 1.9855 -1.3976
H 1.2788 0.7998 1.6941
H -0.6135 0.4055 3.2780
H -2.6240 -0.7237 2.2416

17
N[C@@](Cl)(C=O)c1c[nH]cc1F conformer 4, 17.22 kJ/mol
N -1.8864 -0.8111 -1.0019
C -1.3176 -0.0334 0.0065
Cl -2.1606 1.6282 0.1225
C -1.6493 -0.6181 1.3787
O -2.2281 -1.6651 1.5075
C 0.1471 0.2231 -0.1113
C 1.0060 -0.3548 -1.0234
N 2.2625 0.1126 -0.7906
C 2.2607 0.9830 0.2705
C 0.9655 1.0548 0.6989
F 0.5428 1.7846 1.7309
H -2.2830 -1.6737 -0.6635
H -1.3798 -0.8758 -1.8641
H -1.3184 -0.0082 2.2296
H 0.8151 -1.0675 -1.8045
H 3.0751 -0.1457 -1.3157
H 3.1485 1.4672 0.6298

N[C@@](Cl)(OCS(=O)(=O)c1nnsn1)c1onc(F)c1OC(F)(F)F:

| conformer | shape | ΔE (kJ/mol) |
| --- | --- | --- |
| 1 | H25-N1-C2-Cl3 -46°; N1-C2-O4-C5 -1°; C2-O4-C5-S6 -86°; O4-C5-S6-O7 -164°; C5-S6-C9-N10 -48°; hydrogen bond N1-H···O8 2.10 Å | 0.00 |
| 2 | H25-N1-C2-Cl3 53°; N1-C2-O4-C5 -53°; C2-O4-C5-S6 87°; O4-C5-S6-O7 146°; C5-S6-C9-N10 132° | 0.77 |
| 3 | H25-N1-C2-Cl3 -178°; N1-C2-O4-C5 -44°; C2-O4-C5-S6 110°; O4-C5-S6-O7 -52°; C5-S6-C9-N10 46°; hydrogen bond N1-H···O7 2.26 Å | 1.71 |
| 4 | H25-N1-C2-Cl3 -35°; N1-C2-O4-C5 -53°; C2-O4-C5-S6 108°; O4-C5-S6-O7 -55°; C5-S6-C9-N10 51°; hydrogen bond N1-H···O7 2.21 Å | 6.77 |
| 5 | H25-N1-C2-Cl3 176°; N1-C2-O4-C5 -52°; C2-O4-C5-S6 86°; O4-C5-S6-O7 12°; C5-S6-C9-N10 130° | 13.97 |

N[C@@H](Cl)[C@@H]1CCC[C@@H]1S[C@H]1C[C@H](Cl)[C@H]2CNCC[C@@H]21:

| conformer | shape | ΔE (kJ/mol) |
| --- | --- | --- |
| 1 | H20-N1-C2-Cl3 58°; N1-C2-C4-C5 179°; C7-C8-S9-C10 138°; C8-S9-C10-C11 157°; C12 on C14 equatorial; C10 on C19 equatorial | 0.00 |
| 2 | H20-N1-C2-Cl3 -69°; N1-C2-C4-C5 50°; C7-C8-S9-C10 129°; C8-S9-C10-C11 160°; C12 on C14 equatorial; C10 on C19 equatorial | 5.44 |
| 3 | H20-N1-C2-Cl3 -61°; N1-C2-C4-C5 55°; C7-C8-S9-C10 74°; C8-S9-C10-C11 -90°; C12 on C14 equatorial; C10 on C19 equatorial | 11.52 |
| 4 | H20-N1-C2-Cl3 -63°; N1-C2-C4-C5 54°; C7-C8-S9-C10 -38°; C8-S9-C10-C11 82°; C12 on C14 equatorial; C10 on C19 equatorial | 11.76 |
| 5 | H20-N1-C2-Cl3 -75°; N1-C2-C4-C5 175°; C7-C8-S9-C10 66°; C8-S9-C10-C11 -86°; C12 on C14 equatorial; C10 on C19 equatorial | 22.64 |

N[C@@H](Cl)[C@@H]1CCC[C@H]1S[C@H]1C[C@H](Cl)[C@@H]2CNCC[C@H]21:

| conformer | shape | ΔE (kJ/mol) |
| --- | --- | --- |
| 1 | H20-N1-C2-Cl3 -63°; N1-C2-C4-C5 64°; C7-C8-S9-C10 -169°; C8-S9-C10-C11 69°; C12 on C14 equatorial; C10 on C19 equatorial | 0.00 |
| 2 | H20-N1-C2-Cl3 -61°; N1-C2-C4-C5 176°; C7-C8-S9-C10 -159°; C8-S9-C10-C11 133°; C12 on C14 equatorial; C10 on C19 equatorial | 5.13 |
| 3 | H20-N1-C2-Cl3 -176°; N1-C2-C4-C5 -63°; C7-C8-S9-C10 -73°; C8-S9-C10-C11 162°; C12 on C14 equatorial; C10 on C19 equatorial | 8.46 |
| 4 | H20-N1-C2-Cl3 -59°; N1-C2-C4-C5 57°; C7-C8-S9-C10 -70°; C8-S9-C10-C11 79°; C12 on C14 equatorial; C10 on C19 equatorial | 8.58 |
| 5 | H20-N1-C2-Cl3 -64°; N1-C2-C4-C5 -65°; C7-C8-S9-C10 50°; C8-S9-C10-C11 -56°; C12 on C14 equatorial; C10 on C19 equatorial | 17.72 |